**Computed geometry (gas phase, Å, at the energy minimum)**

28
C10H12FN3O2
C 1.498 0.104 -1.122
H -3.267 -1.251 2.300
H 4.193 0.726 1.393
H 3.584 1.956 2.535
N -2.638 -1.786 0.001
O 1.218 1.173 2.096
C 2.105 1.104 1.266
H 1.005 -1.554 -2.274
H -0.877 -0.516 -3.447
C -2.093 -1.690 -1.206
H -2.262 -2.471 -1.929
N -2.253 -0.662 0.629
H -1.092 1.067 0.224
C -1.351 -0.499 -1.361
C -0.522 -0.063 -2.522
C 1.825 0.561 -0.051
O 1.631 -0.013 -3.516
H 3.782 2.326 0.799
C 0.949 -0.464 -2.360
H -0.557 1.019 -2.651
C -2.557 -0.479 2.019
C 3.507 1.563 1.527
H -0.683 0.126 2.510
N -1.394 -0.533 2.806
F -3.220 0.748 2.130
C -1.482 0.134 -0.144
H -1.609 -0.389 3.782
H 2.559 -0.240 -3.434
SMILES: CC(=O)C#C[C@H](O)Cc1cnn([C@@H](N)F)c1

33
C10H16N2O3S2
O 0.356 -0.801 -4.415
O 0.444 -1.911 4.161
H 4.016 -1.081 1.760
C 1.774 -1.375 1.279
C 0.078 0.360 -4.198
C -0.672 1.540 -0.307
H -2.343 -0.556 -0.823
H -1.486 2.259 -0.224
H -0.210 0.778 4.510
C -0.206 0.813 -2.843
S -0.304 -1.114 3.231
H 0.230 2.012 0.084
H -3.061 0.596 0.327
C 0.283 -1.587 1.612
H -0.113 -1.224 -0.494
S 2.997 -1.271 2.608
O -1.734 -1.227 3.189
H -0.088 -2.607 1.523
C 0.117 0.576 3.491
H 1.897 0.012 -0.305
H 0.734 2.194 -5.058
H 0.223 0.954 -6.235
C 0.025 -0.628 0.423
C -2.301 -0.174 0.206
H -0.977 1.867 -5.276
C 0.011 1.407 -5.272
N 1.404 -0.137 0.567
H -2.521 -0.978 0.903
H 1.193 0.694 3.400
N -0.995 0.391 0.531
H -0.423 1.175 2.767
C -0.442 1.206 -1.723
H 2.094 -2.168 0.601
SMILES: CC(=O)C#CCN(C)[C@H]1N[C@@H](S)[C@H]1S(C)(=O)=O